Relaxed molecules, calculated positions (Å). Atoms in the order of the SMILES, hydrogens last

# C=C(/C=C/Cl)B(O)O

atom	x (Å)	y (Å)	z (Å)
C1	-0.657	-1.840	0.253
C2	-0.313	-0.550	0.064
C3	-1.386	0.410	-0.205
C4	-1.235	1.721	-0.407
Cl5	-2.590	2.744	-0.725
B6	1.210	-0.184	0.147
O7	1.606	1.119	0.019
O8	2.087	-1.213	0.349
H9	-1.691	-2.159	0.213
H10	0.092	-2.592	0.452
H11	-2.392	0.004	-0.244
H12	-0.291	2.237	-0.391
H13	2.551	1.263	0.081
H14	3.009	-0.962	0.397

# O=C(O)c1cccc(/C=C/[SiH3])c1

atom	x (Å)	y (Å)	z (Å)
O1	-2.426	0.115	2.643
C2	-2.729	0.636	1.599
O3	-3.924	1.232	1.410
C4	-1.858	0.695	0.398
C5	-2.269	1.322	-0.779
C6	-1.410	1.350	-1.868
C7	-0.155	0.759	-1.779
C8	0.267	0.124	-0.607
C9	1.602	-0.489	-0.570
C10	2.146	-1.174	0.450
Si11	3.848	-1.895	0.357
C12	-0.604	0.103	0.483
H13	-4.401	1.133	2.243
H14	-3.245	1.779	-0.832
H15	-1.715	1.833	-2.785
H16	0.513	0.783	-2.632
H17	2.182	-0.357	-1.480
H18	1.562	-1.307	1.355
H19	3.809	-3.357	0.559
H20	4.410	-1.599	-0.976
H21	4.724	-1.318	1.397
H22	-0.327	-0.370	1.414